**Bond lengths and angles (computed, isolated molecules, atoms numbered as in the SMILES, hydrogens last)**

**NCc1cc2ccccc2cc1/N=C/c1nnns1**

bond: length (Å)
- N1-C2: 1.462
- C2-C3: 1.509
- C3:C4: 1.370
- C4:C5: 1.419
- C5:C6: 1.415
- C6:C7: 1.372
- C7:C8: 1.412
- C8:C9: 1.372
- C9:C10: 1.416
- C10:C11: 1.415
- C11:C12: 1.374
- C12-N13: 1.411
- N13=C14: 1.275
- C14-C15: 1.458
- C15:N16: 1.312
- N16:N17: 1.355
- N17:N18: 1.280
- N18:S19: 1.677
- C12:C3: 1.426
- S19:C15: 1.696
- C10:C5: 1.417

angle: value (degrees)
- N1-C2-C3: 114.7
- C2-C3-C4: 121.7
- C2-C3-C12: 119.9
- C4-C3-C12: 118.3
- C3-C4-C5: 122.1
- C4-C5-C6: 122.1
- C4-C5-C10: 118.9
- C6-C5-C10: 119.0
- C5-C6-C7: 120.6
- C6-C7-C8: 120.3
- C7-C8-C9: 120.3
- C8-C9-C10: 120.5
- C9-C10-C11: 121.9
- C9-C10-C5: 119.3

**O=CN1CC[C@@H](c2ccccc2)C1**

bond: length (Å)
- O1=C2: 1.217
- C2-N3: 1.346
- N3-C4: 1.461
- C4-C5: 1.526
- C5-C6: 1.535
- C6-C7: 1.503
- C7:C8: 1.393
- C8:C9: 1.391
- C9:C10: 1.389
- C10:C11: 1.391
- C11:C12: 1.389
- C6-C13: 1.532
- C13-N3: 1.456
- C12:C7: 1.397

angle: value (degrees)
- O1-C2-N3: 124.2
- C2-N3-C4: 121.3
- C2-N3-C13: 125.1
- C4-N3-C13: 112.8
- N3-C4-C5: 103.0
- C4-C5-C6: 103.6
- C5-C6-C7: 115.5
- C5-C6-C13: 101.7
- C7-C6-C13: 114.6
- C6-C7-C8: 120.4
- C6-C7-C12: 121.2
- C8-C7-C12: 118.5
- C7-C8-C9: 121.0
- C8-C9-C10: 120.0

**C#CC/C=C/CO[C@@H](C=C)Oc1ccccc1**

bond: length (Å)
- C1#C2: 1.205
- C2-C3: 1.460
- C3-C4: 1.504
- C4=C5: 1.330
- C5-C6: 1.489
- C6-O7: 1.430
- O7-C8: 1.403
- C8-C9: 1.501
- C9=C10: 1.330
- C8-O11: 1.406
- O11-C12: 1.370
- C12:C13: 1.394
- C13:C14: 1.386
- C14:C15: 1.393
- C15:C16: 1.387
- C16:C17: 1.394
- C17:C12: 1.392

angle: value (degrees)
- C1-C2-C3: 179.6
- C2-C3-C4: 114.5
- C3-C4-C5: 125.7
- C4-C5-C6: 122.6
- C5-C6-O7: 107.6
- C6-O7-C8: 114.1
- O7-C8-C9: 111.9
- O7-C8-O11: 112.6
- C9-C8-O11: 108.2
- C8-C9-C10: 125.2
- C8-O11-C12: 118.1
- O11-C12-C13: 115.1
- O11-C12-C17: 124.5
- C13-C12-C17: 120.4